Bond dissociation enthalpy by substituent, calculated (isolated molecules, 298.15 K, machine-learned potential, ±2 kJ/mol):

substituent     molecule               product                          bond dissociation enthalpy (kJ/mol)
bromo           CC(C)(Br)CO            [CH2]C(C)(Br)CO + [H]            416.5
methylthio      CSC(C)(C)CO            [CH2]C(C)(CO)SC + [H]            420.8
acetyl          CC(=O)C(C)(C)CO        [CH2]C(C)(CO)C(C)=O + [H]        422.5
isopropyl       CC(C)C(C)(C)CO         [CH2]C(C)(CO)C(C)C + [H]         423.3
methylsulfonyl  CC(C)(CO)S(C)(=O)=O    [CH2]C(C)(CO)S(C)(=O)=O + [H]    423.8
mercapto        CC(C)(S)CO             [CH2]C(C)(S)CO + [H]             424.3
chloro          CC(C)(Cl)CO            [CH2]C(C)(Cl)CO + [H]            424.3
hydroxymethyl   CC(C)(CO)CO            [CH2]C(C)(CO)CO + [H]            424.5
H               CC(C)CO                [CH2]C(C)CO + [H]                424.8
formyl          CC(C)(C=O)CO           [CH2]C(C)(C=O)CO + [H]           424.8
benzyl          CC(C)(CO)Cc1ccccc1     [CH2]C(C)(CO)Cc1ccccc1 + [H]     425.4
phenyl          CC(C)(CO)c1ccccc1      [CH2]C(C)(CO)c1ccccc1 + [H]      426.0
amino           CC(C)(N)CO             [CH2]C(C)(N)CO + [H]             426.4
dimethylamino   CN(C)C(C)(C)CO         [CH2]C(C)(CO)N(C)C + [H]         426.5
hydroxy         CC(C)(O)CO             [CH2]C(C)(O)CO + [H]             428.3
vinyl           C=CC(C)(C)CO           [CH2]C(C)(C=C)CO + [H]           428.8
acetoxy         CC(=O)OC(C)(C)CO       [CH2]C(C)(CO)OC(C)=O + [H]       429.8
nitro           CC(C)(CO)[N+](=O)[O-]  [CH2]C(C)(CO)[N+](=O)[O-] + [H]  430.3
ethynyl         C#CC(C)(C)CO           C#CC([CH2])(C)CO + [H]           430.6
acetamido       CC(=O)NC(C)(C)CO       [CH2]C(C)(CO)NC(C)=O + [H]       432.1